**Enthalpies of homolysis, calculated (gas phase, 298.15 K, some bonds left out, ±2 kJ/mol)**

**CC(C)C(N)C(=O)OCCc1ccccc1**

bond  radicals formed                       enthalpy of homolysis (kJ/mol)
C-H   CC(C)C(N)C(=O)OCCc1cc[c]cc1 + [H]     476.3
C-H   CC(C)C(N)C(=O)OCCc1c[c]ccc1 + [H]     474.2
C-H   CC(C)C(N)C(=O)OCCc1[c]cccc1 + [H]     469.7
C-C   [CH2]COC(=O)C(N)C(C)C + [c]1ccccc1    437.4
C-H   [CH2]C(C)C(N)C(=O)OCCc1ccccc1 + [H]   427.9
N-H   CC(C)C([NH])C(=O)OCCc1ccccc1 + [H]    425.4
C-O   CC(C)C(N)[C]=O + [O]CCc1ccccc1        420.2
C-H   CC(C)C(N)C(=O)O[CH]Cc1ccccc1 + [H]    411.2
C-H   C[C](C)C(N)C(=O)OCCc1ccccc1 + [H]     405.2
C-H   CC(C)C(N)C(=O)OC[CH]c1ccccc1 + [H]    375.8
C-C   [CH3] + C[CH]C(N)C(=O)OCCc1ccccc1     375.1
C-C   CC(C)[CH]N + O=[C]OCCc1ccccc1         366.3
C-N   CC(C)[CH]C(=O)OCCc1ccccc1 + [NH2]     341.5
C-H   CC(C)[C](N)C(=O)OCCc1ccccc1 + [H]     339.0
C-C   [CH2]OC(=O)C(N)C(C)C + [CH2]c1ccccc1  329.2
C-C   C[CH]C + N[CH]C(=O)OCCc1ccccc1        291.9

**CC(C)C(N)C(=O)OCCl**

bond  radicals formed               enthalpy of homolysis (kJ/mol)
C-H   [CH2]C(C)C(N)C(=O)OCCl + [H]  423.1
N-H   CC(C)C([NH])C(=O)OCCl + [H]   419.8
C-H   CC(C)C(N)C(=O)O[CH]Cl + [H]   409.8
C-H   C[C](C)C(N)C(=O)OCCl + [H]    401.3
C-O   CC(C)C(N)[C]=O + [O]CCl       399.1
C-C   [CH3] + C[CH]C(N)C(=O)OCCl    370.6
C-C   CC(C)[CH]N + O=[C]OCCl        365.2
C-Cl  [CH2]OC(=O)C(N)C(C)C + [Cl]   342.8
C-H   CC(C)[C](N)C(=O)OCCl + [H]    336.3
C-N   CC(C)[CH]C(=O)OCCl + [NH2]    332.3
C-C   C[CH]C + N[CH]C(=O)OCCl       289.2

**CC(C)C(N)C(=O)OCN**

bond  radicals formed               enthalpy of homolysis (kJ/mol)
N-H   CC(C)C(N)C(=O)OC[NH] + [H]    436.3
C-H   [CH2]C(C)C(N)C(=O)OCN + [H]   425.4
N-H   CC(C)C([NH])C(=O)OCN + [H]    423.2
C-O   CC(C)C(N)[C]=O + NC[O]        417.3
C-H   CC(C)C(N)C(=O)O[CH]N + [H]    411.3
C-H   C[C](C)C(N)C(=O)OCN + [H]     406.7
C-N   [CH2]OC(=O)C(N)C(C)C + [NH2]  383.5
C-C   [CH3] + C[CH]C(N)C(=O)OCN     372.3
C-C   CC(C)[CH]N + NCO[C]=O         362.0
C-N   CC(C)[CH]C(=O)OCN + [NH2]     341.7
C-H   CC(C)[C](N)C(=O)OCN + [H]     339.2
C-C   C[CH]C + N[CH]C(=O)OCN        286.9

**CC(C)C(N)C(=O)OCN(C)C**

bond  radicals formed                  enthalpy of homolysis (kJ/mol)
N-H   CC(C)C([NH])C(=O)OCN(C)C + [H]   428.4
C-H   [CH2]C(C)C(N)C(=O)OCN(C)C + [H]  424.8
C-O   CC(C)C(N)[C]=O + CN(C)C[O]       417.7
C-H   C[C](C)C(N)C(=O)OCN(C)C + [H]    407.9
C-H   CC(C)C(N)C(=O)O[CH]N(C)C + [H]   406.3
C-H   [CH2]N(C)COC(=O)C(N)C(C)C + [H]  399.2
C-C   [CH3] + C[CH]C(N)C(=O)OCN(C)C    373.9
C-C   CC(C)[CH]N + CN(C)CO[C]=O        357.3
C-N   [CH2]OC(=O)C(N)C(C)C + C[N]C     352.7
C-H   CC(C)[C](N)C(=O)OCN(C)C + [H]    351.7
C-N   C[N]COC(=O)C(N)C(C)C + [CH3]     343.7
C-N   CC(C)[CH]C(=O)OCN(C)C + [NH2]    340.8
C-C   C[CH]C + CN(C)COC(=O)[CH]N       293.6

**CC(C)C(N)C(=O)OC[N+](=O)[O-]**

bond  radicals formed                         enthalpy of homolysis (kJ/mol)
C-H   [CH2]C(C)C(N)C(=O)OC[N+](=O)[O-] + [H]  425.6
N-H   CC(C)C([NH])C(=O)OC[N+](=O)[O-] + [H]   424.9
C-H   CC(C)C(N)C(=O)O[CH][N+](=O)[O-] + [H]   416.1
C-O   CC(C)C(N)[C]=O + [O]C[N+](=O)[O-]       414.9
C-H   C[C](C)C(N)C(=O)OC[N+](=O)[O-] + [H]    408.2
C-C   CC(C)[CH]N + O=[C]OC[N+](=O)[O-]        381.7
C-C   [CH3] + C[CH]C(N)C(=O)OC[N+](=O)[O-]    375.2
C-N   CC(C)[CH]C(=O)OC[N+](=O)[O-] + [NH2]    337.1
C-H   CC(C)[C](N)C(=O)OC[N+](=O)[O-] + [H]    332.2
C-C   C[CH]C + N[CH]C(=O)OC[N+](=O)[O-]       286.1
C-N   [CH2]OC(=O)C(N)C(C)C + O=[N+][O-]       249.0

**CC(C)COC(=O)C(N)Br**

bond  radicals formed               enthalpy of homolysis (kJ/mol)
N-H   CC(C)COC(=O)C([NH])Br + [H]   439.4
C-H   [CH2]C(C)COC(=O)C(N)Br + [H]  429.2
C-O   CC(C)C[O] + NC(Br)[C]=O       429.1
C-H   CC(C)[CH]OC(=O)C(N)Br + [H]   415.6
C-H   C[C](C)COC(=O)C(N)Br + [H]    412.3
C-O   [CH2]C(C)C + NC(Br)C([O])=O   395.7
C-C   C[CH]C + [CH2]OC(=O)C(N)Br    376.3
C-C   CC(C)CO[C]=O + N[CH]Br        373.7
C-C   [CH3] + C[CH]COC(=O)C(N)Br    373.0
C-H   CC(C)COC(=O)[C](N)Br + [H]    370.4
C-N   CC(C)COC(=O)[CH]Br + [NH2]    361.0
C-Br  CC(C)COC(=O)[CH]N + [Br]      228.4

**CC(C)COC(=O)C(N)C#N**

bond  radicals formed                enthalpy of homolysis (kJ/mol)
N-H   CC(C)COC(=O)C([NH])C#N + [H]   431.5
C-H   [CH2]C(C)COC(=O)C(N)C#N + [H]  429.3
C-O   CC(C)C[O] + N#CC(N)[C]=O       426.2
C-H   CC(C)[CH]OC(=O)C(N)C#N + [H]   416.2
C-H   C[C](C)COC(=O)C(N)C#N + [H]    406.8
C-C   CC(C)COC(=O)[CH]N + [C]#N      403.3
C-C   C[CH]C + [CH2]OC(=O)C(N)C#N    377.3
C-C   [CH3] + C[CH]COC(=O)C(N)C#N    372.3
C-N   CC(C)COC(=O)[CH]C#N + [NH2]    315.0
C-H   CC(C)COC(=O)[C](N)C#N + [H]    308.7
C-C   CC(C)CO[C]=O + N#C[CH]N        307.4

**CC(C)COC(=O)C(N)C(=O)O**

bond  radicals formed                   enthalpy of homolysis (kJ/mol)
O-H   CC(C)COC(=O)C(N)C([O])=O + [H]    463.1
C-O   CC(C)COC(=O)C(N)[C]=O + [OH]      459.7
N-H   CC(C)COC(=O)C([NH])C(=O)O + [H]   430.7
C-H   [CH2]C(C)COC(=O)C(N)C(=O)O + [H]  428.7
C-O   CC(C)C[O] + NC([C]=O)C(=O)O       423.0
C-H   CC(C)[CH]OC(=O)C(N)C(=O)O + [H]   415.1
C-H   C[C](C)COC(=O)C(N)C(=O)O + [H]    407.2
C-O   [CH2]C(C)C + NC(C([O])=O)C(=O)O   387.6
C-C   C[CH]C + [CH2]OC(=O)C(N)C(=O)O    376.0
C-C   [CH3] + C[CH]COC(=O)C(N)C(=O)O    372.9
C-N   CC(C)COC(=O)[CH]C(=O)O + [NH2]    331.5
C-H   CC(C)COC(=O)[C](N)C(=O)O + [H]    317.3
C-C   CC(C)COC(=O)[CH]N + O=[C]O        300.4
C-C   CC(C)CO[C]=O + N[CH]C(=O)O        299.5